## Computed conformers of c1nnncc1O[C@@H]1CC[C@@H]2CCCNCC[C@H]2CC1 (gas phase, atoms numbered as in the SMILES, hydrogens last, ±0.4 kJ/mol)

{"conformer": "1", "shape": "C5-C6-O7-C8 1°; C6-O7-C8-C9 -160°", "energy_above_the_lowest_kj_per_mol": 0.0}
{"conformer": "2", "shape": "C5-C6-O7-C8 4°; C6-O7-C8-C9 -160°", "energy_above_the_lowest_kj_per_mol": 3.6}
{"conformer": "3", "shape": "C5-C6-O7-C8 3°; C6-O7-C8-C9 -159°", "energy_above_the_lowest_kj_per_mol": 3.8}
{"conformer": "4", "shape": "C5-C6-O7-C8 -179°; C6-O7-C8-C9 -76°", "energy_above_the_lowest_kj_per_mol": 5.7}
{"conformer": "5", "shape": "C5-C6-O7-C8 -179°; C6-O7-C8-C9 -159°", "energy_above_the_lowest_kj_per_mol": 11.7}